# Deprotonation enthalpies, computed (isolated molecules, 298.15 K, machine-learned potential, ±2 kJ/mol)

## CSC1CCC(=O)C(SC)C1

| ion formed | atom | deprotonation enthalpy (kJ/mol) |
| --- | --- | --- |
| CS[C-]1CC(SC)CCC1=O | C | 1481.5 |
| CSC1C[CH-]C(=O)C(SC)C1 | C | 1504.2 |

## CC#CCC(C(=O)O)c1cccs1

| ion formed | atom | deprotonation enthalpy (kJ/mol) |
| --- | --- | --- |
| CC#CCC(C(=O)[O-])c1cccs1 | O | 1404.7 |
| CC#CC[C-](C(=O)O)c1cccs1 | C | 1457.1 |

## C=CC(OCC=CS(C)=O)c1ccc(N)cc1

| ion formed | atom | deprotonation enthalpy (kJ/mol) |
| --- | --- | --- |
| C=CC(OCC=CS(C)=O)c1ccc([NH-])cc1 | N | 1499.2 |
| C=CC(OCC=CS([CH2-])=O)c1ccc(N)cc1 | C | 1560.3 |

## CC(=O)Nc1cc(C(C)C)[nH]n1

| ion formed | atom | deprotonation enthalpy (kJ/mol) |
| --- | --- | --- |
| CC(=O)Nc1cc(C(C)C)[n-]n1 | N | 1447.2 |
| CC(=O)[N-]c1cc(C(C)C)[nH]n1 | N | 1483.8 |
| [CH2-]C(=O)Nc1cc(C(C)C)[nH]n1 | C | 1557.4 |

## CC1CN(C(N)=O)CCO1

| ion formed | atom | deprotonation enthalpy (kJ/mol) |
| --- | --- | --- |
| CC1CN(C([NH-])=O)CCO1 | N | 1491.1 |